## Torsional energies, calculated (gas phase, the rest relaxed at each angle, atoms numbered as in the SMILES, hydrogens last, ±0.4 kJ/mol)

### O=C1C[C@@H]1C(F)F

C3-C4-C5-F6 angle (degrees): torsional energy (kJ/mol)
-120: 12
-60: 6
0: 11
60: 3
120: 8
180: 5

### Cc1ccc(C/N=C/Br)cc1

C4-C5-C6-N7 angle (degrees): torsional energy (kJ/mol)
-120: 0
-60: 0
0: 1
60: 0
120: 0
180: 1

### C=CC(=C)N

C1-C2-C3-C4 angle (degrees): torsional energy (kJ/mol)
-120: 17
-60: 12
0: 14
60: 12
120: 17
180: 0

### F[C@@H](CCl)c1cccs1

F1-C2-C5-C6 angle (degrees): torsional energy (kJ/mol)
-120: 6
-60: 3
0: 3
60: 8
120: 0
180: 4